**Geometry and vibrations, calculated (isolated molecules, Å, at the energy minimum)**

**N[C@H](C(=O)NCCO)c1ccncc1, C9H13N3O2**

27
N[C@H](C(=O)NCCO)c1ccncc1
H 0.904 1.542 1.384
H -2.304 1.448 -0.490
H -2.358 -0.805 3.829
H 3.245 -0.659 -2.226
H 2.746 -1.877 -0.176
N 0.068 2.254 -0.461
C -2.266 0.962 0.474
H 0.716 -2.225 -1.662
C 0.261 1.228 0.559
H 0.876 -1.218 -3.106
C -3.436 0.499 1.068
H -4.386 0.634 0.566
C 0.944 -0.010 -0.030
H -0.552 2.974 -0.112
C 1.220 -1.352 -2.081
N 0.813 -0.157 -1.354
N -3.480 -0.122 2.247
H 0.295 0.571 -1.819
O 1.530 -0.795 0.708
H 2.957 -2.251 -2.935
C -1.091 0.129 2.371
C 2.722 -1.612 -2.084
C -2.312 -0.298 2.874
C -1.060 0.780 1.141
O 3.178 -2.289 -0.939
H -0.178 -0.052 2.920
H 0.951 2.702 -0.667

Vibrational wavenumbers, cm⁻¹: 28, 35, 42, 88, 117, 179, 190, 223, 237, 281, 325, 377, 381, 385, 486, 490, 534, 609, 630, 637, 668, 678, 737, 771, 801, 827, 867, 890, 906, 957, 984, 987, 1006, 1009, 1091, 1094, 1103, 1111, 1118, 1139, 1177, 1224, 1245, 1261, 1269, 1294, 1317, 1341, 1360, 1382, 1388, 1403, 1445, 1480, 1491, 1511, 1530, 1576, 1611, 1645, 1660, 1730, 2992, 3042, 3049, 3082, 3113, 3173, 3177, 3204, 3206, 3504, 3588, 3596, 3658
Zero-point energy: 6.121 eV
Entropy at 298.15 K (vibrations below 60 cm^-1 counted as 60): 479.5 J/(mol K)
Rotational constants (GHz): 1.373, 0.365, 0.341

**C[C@H](c1ccccn1)c1cncc(C#Cc2ccccc2)n1, C19H15N3**

37
C[C@H](c1ccccn1)c1cncc(C#Cc2ccccc2)n1
H -2.116 -0.472 -0.016
H 0.577 -4.326 0.851
C 2.114 1.801 -0.029
C -3.915 -0.915 1.089
H -5.618 -1.743 2.129
C 3.667 3.653 0.382
H -1.240 -4.083 -0.618
N -3.254 -3.577 0.586
C -4.348 -3.250 1.281
C -2.779 -1.236 0.364
C -2.484 -2.582 0.134
H -4.949 -4.080 1.631
C 0.831 -3.285 0.696
C 0.000 -2.461 -0.066
H 3.534 6.860 -0.701
N 0.303 -1.178 -0.267
C 1.701 4.023 -0.976
H 3.158 -1.183 1.510
H 4.942 5.348 0.661
N 1.956 -2.847 1.259
C 2.077 5.348 -1.150
C 3.243 5.828 -0.563
C 1.783 0.645 0.112
H 1.460 6.005 -1.746
C 1.430 -0.726 0.302
C 2.251 -1.566 1.062
H 4.277 2.987 0.975
C -4.722 -1.944 1.560
H -4.166 0.118 1.284
C -1.416 -2.567 -2.136
H -0.565 -2.914 -2.722
H 0.798 3.641 -1.430
C -1.272 -2.995 -0.675
C 4.035 4.979 0.203
H -1.460 -1.482 -2.212
H -2.327 -2.988 -2.558
C 2.495 3.164 -0.207

Vibrational wavenumbers, cm⁻¹: 12, 15, 23, 35, 46, 65, 114, 135, 145, 190, 223, 238, 240, 267, 286, 315, 389, 402, 406, 411, 473, 483, 530, 544, 550, 569, 594, 625, 631, 646, 678, 700, 707, 763, 769, 773, 787, 812, 823, 858, 910, 915, 936, 951, 963, 984, 990, 1008, 1008, 1014, 1017, 1019, 1030, 1049, 1069, 1090, 1096, 1098, 1121, 1167, 1174, 1179, 1183, 1196, 1209, 1237, 1254, 1277, 1298, 1310, 1338, 1353, 1354, 1382, 1408, 1438, 1466, 1468, 1478, 1498, 1506, 1513, 1532, 1573, 1610, 1618, 1619, 1638, 1649, 2281, 3044, 3080, 3123, 3138, 3173, 3181, 3185, 3189, 3191, 3192, 3200, 3204, 3207, 3212, 3213
Zero-point energy: 7.952 eV
Entropy at 298.15 K (vibrations below 60 cm^-1 counted as 60): 584.1 J/(mol K)
Rotational constants (GHz): 0.524, 0.116, 0.103

**O=[N+]([O-])c1cnc(SCF)cc1Br, C6H4BrFN2O2S**

17
O=[N+]([O-])c1cnc(SCF)cc1Br
O -1.943 3.241 0.399
O -0.617 3.740 -1.250
Br -0.588 1.574 -3.358
C -0.634 1.581 -0.468
F 2.262 -2.240 2.086
H 0.260 -2.304 2.150
H 1.106 -3.861 1.826
N -1.107 2.961 -0.449
C 0.140 -0.409 -1.509
S 0.889 -2.600 -0.127
C 1.085 -2.789 1.639
C -0.471 0.953 0.758
H -0.721 1.491 1.662
N -0.006 -0.286 0.888
C -0.328 0.886 -1.638
C 0.292 -0.946 -0.227
H 0.381 -0.992 -2.385

Vibrational wavenumbers, cm⁻¹: 31, 52, 58, 90, 146, 152, 163, 237, 249, 298, 337, 366, 436, 448, 524, 538, 610, 687, 723, 749, 769, 795, 878, 884, 949, 962, 1053, 1058, 1159, 1185, 1263, 1282, 1304, 1344, 1363, 1391, 1465, 1485, 1569, 1598, 1616, 3089, 3168, 3206, 3210
Zero-point energy: 2.786 eV
Entropy at 298.15 K (vibrations below 60 cm^-1 counted as 60): 474.4 J/(mol K)
Rotational constants (GHz): 0.913, 0.284, 0.225

**CO/C(C[C@H]1CO1)=N/CC(C)C, C9H17NO2**

29
CO/C(C[C@H]1CO1)=N/CC(C)C
O -1.276 2.493 0.527
H -0.820 -1.606 3.427
N -0.739 0.707 -0.776
C -0.966 3.306 -0.602
H 0.926 -0.755 -3.355
H 2.297 -2.690 -1.420
C -1.116 1.160 0.342
H -0.802 -1.314 -0.095
C -1.416 0.438 1.632
H -1.133 4.328 -0.277
C -0.022 -0.876 3.366
H 0.972 -2.934 -0.280
C -0.174 0.260 2.462
H 0.375 1.168 2.687
H -2.135 1.036 2.190
H -1.058 -1.043 -1.824
C 1.246 -2.476 -1.230
H 2.524 -0.487 -2.657
H -1.854 -0.538 1.435
H 1.266 0.748 -2.496
H 0.662 -2.953 -2.021
H 1.546 -0.543 -0.371
C 0.993 -0.975 -1.209
H -1.612 3.056 -1.440
C 1.457 -0.323 -2.503
C -0.489 -0.711 -0.951
O 0.665 -0.844 2.110
H 0.614 -0.792 4.236
H 0.068 3.160 -0.906

Vibrational wavenumbers, cm⁻¹: 33, 46, 58, 85, 95, 123, 193, 216, 221, 239, 241, 281, 325, 339, 364, 414, 451, 475, 490, 622, 715, 796, 828, 845, 874, 918, 931, 939, 968, 973, 988, 1050, 1100, 1106, 1134, 1161, 1164, 1175, 1182, 1186, 1207, 1227, 1236, 1277, 1287, 1296, 1335, 1351, 1376, 1390, 1404, 1418, 1451, 1471, 1479, 1489, 1495, 1496, 1507, 1508, 1511, 1519, 1534, 1740, 3014, 3023, 3026, 3041, 3054, 3063, 3074, 3094, 3100, 3112, 3112, 3125, 3126, 3131, 3143, 3165, 3208
Zero-point energy: 6.941 eV
Entropy at 298.15 K (vibrations below 60 cm^-1 counted as 60): 491.2 J/(mol K)
Rotational constants (GHz): 0.924, 0.774, 0.468

**CO/C(C[C@H]1CO1)=N\CC(C)C, C9H17NO2**

29
CO/C(C[C@H]1CO1)=N\CC(C)C
C 0.568 -1.613 2.294
H -0.140 2.131 1.586
C 0.386 -0.875 -0.591
H -1.901 1.992 1.584
H 1.931 -2.363 -0.795
H -1.317 -3.252 -2.031
H -1.141 3.584 1.497
H 0.046 -0.695 2.057
H 0.138 3.218 -2.013
C 1.607 -1.598 -0.089
C 0.135 3.254 -0.923
O -0.547 -1.542 -1.317
H 0.784 -1.800 3.338
H 1.080 2.843 -0.569
H 0.436 -3.126 -2.241
C 1.411 -2.222 1.272
H -1.859 0.465 -0.449
H 2.231 -2.849 1.606
C -0.393 -2.937 -1.559
H -1.009 0.958 -1.903
C -1.058 2.547 1.170
H 0.079 4.299 -0.618
C -0.977 1.003 -0.810
H -0.256 -3.483 -0.629
H -1.962 2.873 -0.741
H 2.402 -0.859 -0.013
O 0.120 -2.766 1.562
C -1.029 2.456 -0.350
N 0.236 0.355 -0.327

Vibrational wavenumbers, cm⁻¹: 24, 56, 70, 92, 118, 143, 148, 206, 218, 222, 253, 266, 310, 371, 372, 391, 440, 490, 568, 602, 742, 772, 826, 843, 863, 910, 924, 943, 971, 982, 984, 1027, 1080, 1106, 1128, 1145, 1153, 1165, 1172, 1180, 1194, 1218, 1236, 1269, 1292, 1304, 1363, 1370, 1376, 1388, 1403, 1419, 1444, 1475, 1482, 1485, 1492, 1503, 1509, 1514, 1521, 1523, 1534, 1729, 3002, 3023, 3028, 3032, 3043, 3045, 3073, 3101, 3104, 3110, 3117, 3121, 3123, 3132, 3134, 3163, 3222
Zero-point energy: 6.936 eV
Entropy at 298.15 K (vibrations below 60 cm^-1 counted as 60): 488.6 J/(mol K)
Rotational constants (GHz): 1.412, 0.547, 0.463